**Reaction enthalpies from bond strengths (computed, isolated molecules, 298.15 K, bond dissociation enthalpies in kJ/mol, ±1.9 kJ/mol)**

C=C(O)C[SiH3] + hydrogen, [H][H] → vinyl alcohol, C=CO + C[SiH3]: ΔH -28.5 kJ/mol
  broken: C-C in C=C(O)C[SiH3] 418.2, H-H in hydrogen, [H][H] 435.4
  formed: C-H in vinyl alcohol, C=CO 457.5, C-H in C[SiH3] 424.6

CCC(C)OC(C)=O + hydrogen chloride, Cl → chloromethane, CCl + CC(=O)OC(C)C: ΔH 31.5 kJ/mol
  broken: C-C in CCC(C)OC(C)=O 380.5, Cl-H in hydrogen chloride, Cl 431.1
  formed: C-Cl in chloromethane, CCl 349.7, C-H in CC(=O)OC(C)C 430.4

O=NCCS + chloromethane, CCl → methane, C + O=NCC(S)Cl: ΔH -10.9 kJ/mol
  broken: H-C in O=NCCS 385.6, C-Cl in chloromethane, CCl 349.7
  formed: H-C in methane, C 438.0, C-Cl in O=NCC(S)Cl 308.2

O=C(O)CC1C=CC1 + chloromethane, CCl → CC1=CC(CC(=O)O)C1 + hydrogen chloride, Cl: ΔH -52.5 kJ/mol
  broken: C-H in O=C(O)CC1C=CC1 467.0, C-Cl in chloromethane, CCl 349.7
  formed: C-C in CC1=CC(CC(=O)O)C1 438.1, H-Cl in hydrogen chloride, Cl 431.1